Calculated reaction thermochemistry (gas phase, 298.15 K, ±3 kJ/mol)

reaction: ΔH (kJ/mol); ΔG (kJ/mol)
NCN1CCC(C(F)(F)F)CC1=O + C (methane) = CC1CCN(CN)C(=O)C1 + FC(F)F (fluoroform): 33.9; 26.3
NCN1CCC(C(F)(F)F)CC1=O + ClCl (chlorine) = NCN1C(=O)CC(C(F)(F)F)CC1Cl + Cl (hydrogen chloride): -136.3; -133.1
CCC(C#N)c1ccco1 + ClCl (chlorine) = CCC(C#N)c1occc1Cl + Cl (hydrogen chloride): -106.8; -104.7
CCC(C#N)c1ccco1 + ClCl (chlorine) = N#CC(CCCl)c1ccco1 + Cl (hydrogen chloride): -116.2; -113.2
NC(=O)c1cnns1 + C (methane) = Cc1cnns1 + NC=O (formamide): 19.9; 9.2
NC(=O)c1cnns1 + O[N+](=O)[O-] (nitric acid) = NC(=O)c1snnc1[N+](=O)[O-] + O (water): -92.2; -84.0
CC(C)C1CCCC(CN)C1 + C (methane) = CC (ethane) + CCC1CCCC(CN)C1: 12.5; 7.8
CC(C)C1CCCC(CN)C1 + ClCl (chlorine) = CC(C)C1CCCC(Cl)(CN)C1 + Cl (hydrogen chloride): -146.6; -141.1
C=C(C)COS(=O)(=O)O + Br (hydrogen bromide) = CC(C)(Br)COS(=O)(=O)O: -76.7; -32.0
C=C(C)COS(=O)(=O)O + [H][H] (hydrogen) = CC(C)COS(=O)(=O)O: -122.2; -88.3
O=C(C[SiH3])OO + CSC (dimethyl sulfide) = O=C(O)C[SiH3] + CS(C)=O (dimethyl sulfoxide): -195.5; -194.6
O=C(C[SiH3])OO + C (methane) = CC[SiH3] + O=COO (performic acid): 52.2; 44.9